Computed bond dissociation enthalpies (isolated molecules, 298.15 K, some bonds left out, ±2 kJ/mol)

COc1ccc(C(O)C(O)CCCO)cc1

bond	radicals formed	bond dissociation enthalpy (kJ/mol)
C-O	[CH3] + [O]c1ccc(C(O)C(O)CCCO)cc1	267.9
C-O	C[O] + OCCCC(O)C(O)c1cc[c]cc1	427.5
C-C	COc1cc[c]cc1 + O[CH]C(O)CCCO	420.0
C-O	COc1ccc([CH]C(O)CCCO)cc1 + [OH]	364.4
C-C	COc1ccc([CH]O)cc1 + O[CH]CCCO	318.2
C-O	COc1ccc(C(O)[CH]CCCO)cc1 + [OH]	408.4
C-C	COc1ccc(C(O)[CH]O)cc1 + [CH2]CCO	373.4
C-C	[CH2]C(O)C(O)c1ccc(OC)cc1 + [CH2]CO	385.7
C-C	[CH2]CC(O)C(O)c1ccc(OC)cc1 + [CH2]O	369.5
C-O	[CH2]CCC(O)C(O)c1ccc(OC)cc1 + [OH]	401.0
C-H	[CH2]Oc1ccc(C(O)C(O)CCCO)cc1 + [H]	410.4
C-H	COc1[c]cc(C(O)C(O)CCCO)cc1 + [H]	476.7
C-H	COc1c[c]c(C(O)C(O)CCCO)cc1 + [H]	471.8
C-H	COc1ccc([C](O)C(O)CCCO)cc1 + [H]	353.9
O-H	COc1ccc(C([O])C(O)CCCO)cc1 + [H]	446.9
C-H	COc1ccc(C(O)[C](O)CCCO)cc1 + [H]	395.8
O-H	COc1ccc(C(O)C([O])CCCO)cc1 + [H]	455.6
C-H	COc1ccc(C(O)C(O)[CH]CCO)cc1 + [H]	416.1
C-H	COc1ccc(C(O)C(O)C[CH]CO)cc1 + [H]	413.0
C-H	COc1ccc(C(O)C(O)CC[CH]O)cc1 + [H]	403.6
O-H	COc1ccc(C(O)C(O)CCC[O])cc1 + [H]	443.4

C=CC=CC=CCl

bond	radicals formed	bond dissociation enthalpy (kJ/mol)
C-C	[CH]=C + [CH]=CC=CCl	494.8
C-C	[CH]=CC=C + [CH]=CCl	499.5
C-Cl	[CH]=CC=CC=C + [Cl]	402.5
C-H	[CH]=CC=CC=CCl + [H]	471.2
C-H	C=[C]C=CC=CCl + [H]	399.3
C-H	C=C[C]=CC=CCl + [H]	434.5
C-H	C=CC=[C]C=CCl + [H]	430.9
C-H	C=CC=C[C]=CCl + [H]	414.1
C-H	C=CC=CC=[C]Cl + [H]	459.1

C=CC(NC(=O)c1ccccc1)OC(C)=O

bond	radicals formed	bond dissociation enthalpy (kJ/mol)
C-C	[CH]=C + CC(=O)O[CH]NC(=O)c1ccccc1	407.1
C-N	C=C[CH]OC(C)=O + [NH]C(=O)c1ccccc1	340.2
C-N	C=CC([NH])OC(C)=O + O=[C]c1ccccc1	407.0
C-C	C=CC(N[C]=O)OC(C)=O + [c]1ccccc1	427.2
C-O	C=C[CH]NC(=O)c1ccccc1 + CC([O])=O	297.7
C-O	C=CC([O])NC(=O)c1ccccc1 + C[C]=O	417.8
C-C	C=CC(NC(=O)c1ccccc1)O[C]=O + [CH3]	394.0
C-H	[CH]=CC(NC(=O)c1ccccc1)OC(C)=O + [H]	466.7
C-H	C=[C]C(NC(=O)c1ccccc1)OC(C)=O + [H]	461.9
C-H	C=C[C](NC(=O)c1ccccc1)OC(C)=O + [H]	359.7
N-H	C=CC([N]C(=O)c1ccccc1)OC(C)=O + [H]	456.4
C-H	C=CC(NC(=O)c1[c]cccc1)OC(C)=O + [H]	465.1
C-H	C=CC(NC(=O)c1c[c]ccc1)OC(C)=O + [H]	472.6
C-H	C=CC(NC(=O)c1cc[c]cc1)OC(C)=O + [H]	472.3
C-H	[CH2]C(=O)OC(C=C)NC(=O)c1ccccc1 + [H]	412.3

CCCC=CC(=O)CCO

bond	radicals formed	bond dissociation enthalpy (kJ/mol)
C-C	[CH3] + [CH2]CC=CC(=O)CCO	376.7
C-C	[CH2]C + [CH2]C=CC(=O)CCO	300.3
C-C	[CH2]CC + [CH]=CC(=O)CCO	427.0
C-C	[CH]=CCCC + O=[C]CCO	411.4
C-C	CCCC=C[C]=O + [CH2]CO	359.5
C-C	[CH2]C(=O)C=CCCC + [CH2]O	348.8
C-O	[CH2]CC(=O)C=CCCC + [OH]	403.9
C-H	[CH2]CCC=CC(=O)CCO + [H]	424.6
C-H	C[CH]CC=CC(=O)CCO + [H]	414.3
C-H	CC[CH]C=CC(=O)CCO + [H]	347.2
C-H	CCC[C]=CC(=O)CCO + [H]	449.2
C-H	CCCC=[C]C(=O)CCO + [H]	459.0
C-H	CCCC=CC(=O)[CH]CO + [H]	391.2
C-H	CCCC=CC(=O)C[CH]O + [H]	397.1
O-H	CCCC=CC(=O)CC[O] + [H]	450.1

NC(=O)c1cn[nH]c1C#Cc1cccc(F)c1

bond	radicals formed	bond dissociation enthalpy (kJ/mol)
C-N	[NH2] + O=[C]c1cn[nH]c1C#Cc1cccc(F)c1	415.6
C-C	N[C]=O + Fc1cccc(C#Cc2[c]cn[nH]2)c1	461.0
C-C	[C]#Cc1[nH]ncc1C(N)=O + Fc1c[c]ccc1	565.2
C-F	NC(=O)c1cn[nH]c1C#Cc1c[c]ccc1 + [F]	527.3
N-H	[NH]C(=O)c1cn[nH]c1C#Cc1cccc(F)c1 + [H]	466.9
C-H	NC(=O)c1[c]n[nH]c1C#Cc1cccc(F)c1 + [H]	492.1
N-H	NC(=O)C1=C(C#Cc2cccc(F)c2)[N]N=C1 + [H]	435.9
C-H	NC(=O)c1cn[nH]c1C#Cc1[c]ccc(F)c1 + [H]	481.3
C-H	NC(=O)c1cn[nH]c1C#Cc1c[c]cc(F)c1 + [H]	474.6
C-H	NC(=O)c1cn[nH]c1C#Cc1cc[c]c(F)c1 + [H]	484.0
C-H	NC(=O)c1cn[nH]c1C#Cc1[c]c(F)ccc1 + [H]	486.6

CC(=O)c1csc(C(=O)O)n1

bond	radicals formed	bond dissociation enthalpy (kJ/mol)
C-C	[CH3] + O=[C]c1csc(C(=O)O)n1	370.0
C-C	C[C]=O + O=C(O)c1n[c]cs1	422.1
C-C	CC(=O)c1cs[c]n1 + O=[C]O	433.4
C-O	CC(=O)c1csc([C]=O)n1 + [OH]	459.5
C-H	[CH2]C(=O)c1csc(C(=O)O)n1 + [H]	401.1
C-H	CC(=O)c1[c]sc(C(=O)O)n1 + [H]	504.0
O-H	CC(=O)c1csc(C([O])=O)n1 + [H]	470.0